**Computed enthalpies of isomers (gas phase, 298.15 K)**

C10H12F3NOSi (±3 kJ/mol):

isomer: relative enthalpy (kJ/mol)
CC(=O)N[SiH2]Cc1ccc(C(F)(F)F)cc1: 0
CC(=O)NC[SiH2]c1ccc(C(F)(F)F)cc1: 109
O=C(C[SiH3])NCc1ccc(C(F)(F)F)cc1: 123
O=CN(C[SiH3])Cc1ccc(C(F)(F)F)cc1: 179

C11H18N2O3S (±3 kJ/mol):

NS(=O)(=O)[C@@H]1CCCN[C@@H]1CCc1ccco1: 0
CCOc1ccc([C@@](CO)(NN)OC)cc1S: 109
C=C[C@@]1(CCO)OC[C@@H]2O[C@@H]3NCN[C@@H]3[C@@H]2S1: 110
CO[C@@H]1OCCO[C@H](N(C)c2cccs2)[C@H]1N: 117

C3H7NO3 (±1.4 kJ/mol):

NCOC(=O)CO: 0
NCCC(=O)OO: 219
COOC(=O)CN: 268

C4H4ClN (±0.7 kJ/mol):

N#C/C=C/CCl: 0
N#C/C=C\CCl: 0